Bond dissociation enthalpies of C#Cc1cc2cccc(Br)c2[nH]1 (calculated, gas phase, 298.15 K, from a machine-learned potential, ±0.02 eV):

bond: radicals formed | bond dissociation enthalpy (eV)
- C-C: [C]#C + Brc1cccc2c[c][nH]c12 | 6.373
- C-H: [C]#Cc1cc2cccc(Br)c2[nH]1 + [H] (hydrogen atom) | 5.406
- C-H: C#Cc1[c]c2cccc(Br)c2[nH]1 + [H] (hydrogen atom) | 5.232
- C-H: C#Cc1cc2cc[c]c(Br)c2[nH]1 + [H] (hydrogen atom) | 4.956
- C-H: C#Cc1cc2[c]ccc(Br)c2[nH]1 + [H] (hydrogen atom) | 4.936
- C-H: C#Cc1cc2c[c]cc(Br)c2[nH]1 + [H] (hydrogen atom) | 4.910
- N-H: C#CC1=Cc2cccc(Br)c2[N]1 + [H] (hydrogen atom) | 4.153
- C-Br: C#Cc1cc2ccc[c]c2[nH]1 + [Br] (bromine atom) | 3.655